Reaction enthalpies from bond strengths (calculated, isolated molecules, 298.15 K, bond dissociation enthalpies in kJ/mol, machine-learned potential, ±2 kJ/mol):

Nc1cc(Cc2ccccc2)ccn1 + N (ammonia) → NCc1ccccc1 (aminomethylbenzene) + Nc1ccccn1 (2-aminopyridine): ΔH 54.5 kJ/mol
  broken: C-C in Nc1cc(Cc2ccccc2)ccn1 380.0, N-H in N (ammonia) 448.6
  formed: C-N in NCc1ccccc1 (aminomethylbenzene) 305.6, C-H in Nc1ccccn1 (2-aminopyridine) 468.5

COc1ccc([N+](=O)[O-])nn1 + OO (hydrogen peroxide) → COO (methyl hydroperoxide) + O=[N+]([O-])c1ccc(O)nn1: ΔH -15.9 kJ/mol
  broken: O-C in COc1ccc([N+](=O)[O-])nn1 451.6, O-O in OO (hydrogen peroxide) 209.5
  formed: O-O in COO (methyl hydroperoxide) 184.3, C-O in O=[N+]([O-])c1ccc(O)nn1 492.7

C=CCC(=O)OO + ClCl (chlorine) → Cl (hydrogen chloride) + C=CC(Cl)C(=O)OO: ΔH -101.2 kJ/mol
  broken: H-C in C=CCC(=O)OO 340.8, Cl-Cl in ClCl (chlorine) 242.0
  formed: H-Cl in Cl (hydrogen chloride) 431.1, C-Cl in C=CC(Cl)C(=O)OO 252.9